Computed effects of one substituent (isolated molecules, 298.15 K, ±0.02 eV):

Bond dissociation enthalpy:

| substituent | molecule | product | bond dissociation enthalpy (eV) |
| --- | --- | --- | --- |
| methoxycarbonyl | COC(=O)c1cccnc1OC(C)=O | COC(=O)c1cc[c]nc1OC(C)=O + [H] | 4.693 |
| carboxy | CC(=O)Oc1ncccc1C(=O)O | CC(=O)Oc1n[c]ccc1C(=O)O + [H] | 4.695 |
| formyl | CC(=O)Oc1ncccc1C=O | CC(=O)Oc1n[c]ccc1C=O + [H] | 4.698 |
| isopropyl | CC(=O)Oc1ncccc1C(C)C | CC(=O)Oc1n[c]ccc1C(C)C + [H] | 4.701 |
| acetyl | CC(=O)Oc1ncccc1C(C)=O | CC(=O)Oc1n[c]ccc1C(C)=O + [H] | 4.703 |
| aminomethyl | CC(=O)Oc1ncccc1CN | CC(=O)Oc1n[c]ccc1CN + [H] | 4.704 |
| tert-butyl | CC(=O)Oc1ncccc1C(C)(C)C | CC(=O)Oc1n[c]ccc1C(C)(C)C + [H] | 4.705 |
| benzyl | CC(=O)Oc1ncccc1Cc1ccccc1 | CC(=O)Oc1n[c]ccc1Cc1ccccc1 + [H] | 4.706 |
| hydroxymethyl | CC(=O)Oc1ncccc1CO | CC(=O)Oc1n[c]ccc1CO + [H] | 4.706 |
| phenyl | CC(=O)Oc1ncccc1-c1ccccc1 | CC(=O)Oc1n[c]ccc1-c1ccccc1 + [H] | 4.708 |
| ethyl | CCc1cccnc1OC(C)=O | CCc1cc[c]nc1OC(C)=O + [H] | 4.710 |
| cyclopropyl | CC(=O)Oc1ncccc1C1CC1 | CC(=O)Oc1n[c]ccc1C1CC1 + [H] | 4.710 |
| methyl | CC(=O)Oc1ncccc1C | CC(=O)Oc1n[c]ccc1C + [H] | 4.713 |
| ethynyl | C#Cc1cccnc1OC(C)=O | C#Cc1cc[c]nc1OC(C)=O + [H] | 4.713 |
| trifluoromethyl | CC(=O)Oc1ncccc1C(F)(F)F | CC(=O)Oc1n[c]ccc1C(F)(F)F + [H] | 4.717 |
| bromo | CC(=O)Oc1ncccc1Br | CC(=O)Oc1n[c]ccc1Br + [H] | 4.726 |
| acetoxy | CC(=O)Oc1cccnc1OC(C)=O | CC(=O)Oc1cc[c]nc1OC(C)=O + [H] | 4.731 |
| dimethylamino | CC(=O)Oc1ncccc1N(C)C | CC(=O)Oc1n[c]ccc1N(C)C + [H] | 4.734 |
| hydroxy | CC(=O)Oc1ncccc1O | CC(=O)Oc1n[c]ccc1O + [H] | 4.739 |
| acetamido | CC(=O)Nc1cccnc1OC(C)=O | CC(=O)Nc1cc[c]nc1OC(C)=O + [H] | 4.747 |

| substituent | molecule | product | bond dissociation enthalpy (eV) |
| --- | --- | --- | --- |
| carbamoyl | NC(=O)c1ccc2cccc(S)c2c1 | NC(=O)c1[c]c2c(S)cccc2cc1 + [H] | 4.779 |
| acetamido | CC(=O)Nc1ccc2cccc(S)c2c1 | CC(=O)Nc1[c]c2c(S)cccc2cc1 + [H] | 4.797 |
| ethyl | CCc1ccc2cccc(S)c2c1 | CCc1[c]c2c(S)cccc2cc1 + [H] | 4.820 |
| benzyl | Sc1cccc2ccc(Cc3ccccc3)cc12 | Sc1cccc2ccc(Cc3ccccc3)[c]c12 + [H] | 4.821 |
| acetoxy | CC(=O)Oc1ccc2cccc(S)c2c1 | CC(=O)Oc1[c]c2c(S)cccc2cc1 + [H] | 4.823 |
| methylthio | CSc1ccc2cccc(S)c2c1 | CSc1[c]c2c(S)cccc2cc1 + [H] | 4.828 |
| phenyl | Sc1cccc2ccc(-c3ccccc3)cc12 | Sc1cccc2ccc(-c3ccccc3)[c]c12 + [H] | 4.829 |
| H | 1-mercaptonaphthalene, Sc1cccc2ccccc12 | Sc1cccc2ccc[c]c12 + [H] | 4.831 |
| aminomethyl | NCc1ccc2cccc(S)c2c1 | NCc1[c]c2c(S)cccc2cc1 + [H] | 4.833 |
| hydroxymethyl | OCc1ccc2cccc(S)c2c1 | OCc1[c]c2c(S)cccc2cc1 + [H] | 4.839 |
| vinyl | C=Cc1ccc2cccc(S)c2c1 | C=Cc1[c]c2c(S)cccc2cc1 + [H] | 4.848 |
| carboxy | O=C(O)c1ccc2cccc(S)c2c1 | O=C(O)c1[c]c2c(S)cccc2cc1 + [H] | 4.865 |
| methoxycarbonyl | COC(=O)c1ccc2cccc(S)c2c1 | COC(=O)c1[c]c2c(S)cccc2cc1 + [H] | 4.873 |
| methoxy | COc1ccc2cccc(S)c2c1 | COc1[c]c2c(S)cccc2cc1 + [H] | 4.876 |
| amino | Nc1ccc2cccc(S)c2c1 | Nc1[c]c2c(S)cccc2cc1 + [H] | 4.890 |
| bromo | Sc1cccc2ccc(Br)cc12 | Sc1cccc2ccc(Br)[c]c12 + [H] | 4.891 |
| trifluoromethyl | FC(F)(F)c1ccc2cccc(S)c2c1 | FC(F)(F)c1[c]c2c(S)cccc2cc1 + [H] | 4.905 |
| methylsulfonyl | CS(=O)(=O)c1ccc2cccc(S)c2c1 | CS(=O)(=O)c1[c]c2c(S)cccc2cc1 + [H] | 4.907 |
| cyano | N#Cc1ccc2cccc(S)c2c1 | N#Cc1[c]c2c(S)cccc2cc1 + [H] | 4.909 |
| fluoro | Fc1ccc2cccc(S)c2c1 | Fc1[c]c2c(S)cccc2cc1 + [H] | 4.969 |

Proton affinity:

| substituent | molecule | product | proton affinity (eV) |
| --- | --- | --- | --- |
| trifluoromethyl | COP(=O)(O)OCC(F)(F)F | COP(=O)([OH2+])OCC(F)(F)F | 7.421 |
| trifluoromethoxy | COP(=O)(O)OCOC(F)(F)F | COP(=O)([OH2+])OCOC(F)(F)F | 7.435 |
| dihydroxyboryl | COP(=O)(O)OCB(O)O | COP(=O)([OH2+])OCB(O)O | 7.447 |
| cyano | COP(=O)(O)OCC#N | COP(=O)([OH2+])OCC#N | 7.497 |
| difluoromethyl | COP(=O)(O)OCC(F)F | COP(=O)([OH2+])OCC(F)F | 7.625 |
| 4-cyanophenyl | COP(=O)(O)OCc1ccc(C#N)cc1 | COP(=O)([OH2+])OCc1ccc(C#N)cc1 | 7.651 |
| tert-butyl | COP(=O)(O)OCC(C)(C)C | COP(=O)([OH2+])OCC(C)(C)C | 7.676 |
| 4-pyridyl | COP(=O)(O)OCc1ccncc1 | COP(=O)([OH2+])OCc1ccncc1 | 7.755 |
| 4-(trifluoromethyl)phenyl | COP(=O)(O)OCc1ccc(C(F)(F)F)cc1 | COP(=O)([OH2+])OCc1ccc(C(F)(F)F)cc1 | 7.773 |
| hydroxy | COP(=O)(O)OCO | COP(=O)([OH2+])OCO | 7.786 |
| 4-chlorophenyl | COP(=O)(O)OCc1ccc(Cl)cc1 | COP(=O)([OH2+])OCc1ccc(Cl)cc1 | 7.849 |
| cyclopropyl | COP(=O)(O)OCC1CC1 | COP(=O)([OH2+])OCC1CC1 | 7.865 |
| 4-fluorophenyl | COP(=O)(O)OCc1ccc(F)cc1 | COP(=O)([OH2+])OCc1ccc(F)cc1 | 7.872 |
| fluoromethyl | COP(=O)(O)OCCF | COP(=O)([OH2+])OCCF | 7.903 |
| propynyl | CC#CCOP(=O)(O)OC | CC#CCOP(=O)([OH2+])OC | 7.960 |
| methylthio | COP(=O)(O)OCSC | COP(=O)([OH2+])OCSC | 7.984 |
| 2-thienyl | COP(=O)(O)OCc1cccs1 | COP(=O)([OH2+])OCc1cccs1 | 7.988 |
| propargyl | C#CCCOP(=O)(O)OC | C#CCCOP(=O)([OH2+])OC | 8.012 |
| phenyl | COP(=O)(O)OCc1ccccc1 | COP(=O)([OH2+])OCc1ccccc1 | 8.012 |
| 4-methoxyphenyl | COc1ccc(COP(=O)(O)OC)cc1 | COc1ccc(COP(=O)([OH2+])OC)cc1 | 8.115 |